## Enthalpies of homolysis, computed (isolated molecules, 298.15 K, some bonds left out, from a machine-learned potential, ±0.4 kcal/mol)

### Oc1cnc(F)o1

bond	radicals formed	enthalpy of homolysis (kcal/mol)
C-O	hydroxyl radical ([OH]) + Fc1nc[c]o1	118.2
C-F	Oc1cn[c]o1 + fluorine atom ([F])	130.4
O-H	[O]c1cnc(F)o1 + hydrogen atom ([H])	66.7
C-H	Oc1[c]nc(F)o1 + hydrogen atom ([H])	120.8

### C=C=CC(=O)O

bond	radicals formed	enthalpy of homolysis (kcal/mol)
C-C	[CH]=C=C + O=[C]O	82.8
C-O	C=C=C[C]=O + hydroxyl radical ([OH])	108.6
C-H	[CH]=C=CC(=O)O + hydrogen atom ([H])	89.6
C-H	C=C=[C]C(=O)O + hydrogen atom ([H])	93.8